**Calculated electron affinities of radicals (isolated molecules, 298.15 K, ±2 kJ/mol)**

radical: anion; electron affinity (kJ/mol)
N#C[C]1CCNC(=O)C1: N#C[C-]1CCNC(=O)C1; 166
N#CC1[CH]C(=O)NCC1: N#CC1[CH-]C(=O)NCC1; 200
N#CC1CC[N]C(=O)C1: N#CC1CC[N-]C(=O)C1; 286